Calculated reaction enthalpies from bond strengths (isolated molecules, 298.15 K, bond dissociation enthalpies in kcal/mol, ±0.5 kcal/mol)

C1COC(C2CC2)=N1 + BrBr (bromine) → BrC1CC1 (bromocyclopropane) + BrC1=NCCO1; broken C-C in C1COC(C2CC2)=N1 118.5, Br-Br in BrBr (bromine) 46.0; formed C-Br in BrC1CC1 (bromocyclopropane) 77.5, C-Br in BrC1=NCCO1 81.3; ΔH 164.5 - 158.8 = 5.7 kcal/mol